# Electron affinities of radicals, calculated (gas phase, 298.15 K, machine-learned potential, ±2 kJ/mol)

radical: anion, electron affinity (kJ/mol)
CC#CC(O)[C](O)C=O: CC#CC(O)[C-](O)C=O, 176.3
[O]c1coc(Br)n1: [O-]c1coc(Br)n1, 233.8
CC#CC([O])C(O)C=O: CC#CC([O-])C(O)C=O, 298.1
CC#CC(O)C([O])C=O: CC#CC(O)C([O-])C=O, 302.9